Conformers, computed (isolated molecules, atoms numbered as in the SMILES, hydrogens last, machine-learned potential, ±0.004 eV)

CO[C@](O)(COC(C)=O)c1ccc(F)cc1:

{"conformer": "1", "shape": "C1-O2-C3-O4 -57°; O2-C3-O4-H20 -85°; O2-C3-C5-O6 178°; C3-C5-O6-C7 -89°; C5-O6-C7-C8 -175°; hydrogen bond O4-H···O9 2.03 Å", "delta_e_ev": 0.000}
{"conformer": "2", "shape": "C1-O2-C3-O4 -56°; O2-C3-O4-H20 -79°; O2-C3-C5-O6 35°; C3-C5-O6-C7 70°; C5-O6-C7-C8 177°; hydrogen bond O4-H···O9 1.80 Å", "delta_e_ev": 0.016}
{"conformer": "3", "shape": "C1-O2-C3-O4 -57°; O2-C3-O4-H20 -69°; O2-C3-C5-O6 69°; C3-C5-O6-C7 -175°; C5-O6-C7-C8 180°", "delta_e_ev": 0.057}
{"conformer": "4", "shape": "C1-O2-C3-O4 53°; O2-C3-O4-H20 68°; O2-C3-C5-O6 -64°; C3-C5-O6-C7 108°; C5-O6-C7-C8 -177°", "delta_e_ev": 0.124}
{"conformer": "5", "shape": "C1-O2-C3-O4 65°; O2-C3-O4-H20 66°; O2-C3-C5-O6 -55°; C3-C5-O6-C7 -174°; C5-O6-C7-C8 179°", "delta_e_ev": 0.132}

O=C(O)/C=C/C=C\Cl:

{"conformer": "1", "shape": "O1-C2-O3-H9 0°; O1-C2-C4-C5 0°; C4-C5-C6-C7 180°", "delta_e_ev": 0.000}
{"conformer": "2", "shape": "O1-C2-O3-H9 0°; O1-C2-C4-C5 -180°; C4-C5-C6-C7 -180°", "delta_e_ev": 0.008}
{"conformer": "3", "shape": "O1-C2-O3-H9 0°; O1-C2-C4-C5 -1°; C4-C5-C6-C7 -2°", "delta_e_ev": 0.138}
{"conformer": "4", "shape": "O1-C2-O3-H9 180°; O1-C2-C4-C5 0°; C4-C5-C6-C7 180°", "delta_e_ev": 0.243}
{"conformer": "5", "shape": "O1-C2-O3-H9 -174°; O1-C2-C4-C5 -163°; C4-C5-C6-C7 -180°", "delta_e_ev": 0.265}

O=C(O)/C=C\C=C/Cl:

{"conformer": "1", "shape": "O1-C2-O3-H9 0°; O1-C2-C4-C5 0°; C4-C5-C6-C7 -180°", "delta_e_ev": 0.000}
{"conformer": "2", "shape": "O1-C2-O3-H9 0°; O1-C2-C4-C5 180°; C4-C5-C6-C7 -180°", "delta_e_ev": 0.070}
{"conformer": "3", "shape": "O1-C2-O3-H9 1°; O1-C2-C4-C5 -13°; C4-C5-C6-C7 -57°", "delta_e_ev": 0.292}
{"conformer": "4", "shape": "O1-C2-O3-H9 172°; O1-C2-C4-C5 136°; C4-C5-C6-C7 174°", "delta_e_ev": 0.323}

O=C(O)/C=C\C=C\Cl:

{"conformer": "1", "shape": "O1-C2-O3-H9 0°; O1-C2-C4-C5 0°; C4-C5-C6-C7 180°", "delta_e_ev": 0.000}
{"conformer": "2", "shape": "O1-C2-O3-H9 0°; O1-C2-C4-C5 -179°; C4-C5-C6-C7 180°", "delta_e_ev": 0.060}
{"conformer": "3", "shape": "O1-C2-O3-H9 0°; O1-C2-C4-C5 0°; C4-C5-C6-C7 -2°", "delta_e_ev": 0.200}
{"conformer": "4", "shape": "O1-C2-O3-H9 -179°; O1-C2-C4-C5 1°; C4-C5-C6-C7 -179°", "delta_e_ev": 0.237}
{"conformer": "5", "shape": "O1-C2-O3-H9 0°; O1-C2-C4-C5 165°; C4-C5-C6-C7 -45°", "delta_e_ev": 0.303}